## Computed reaction enthalpies from bond strengths (gas phase, 298.15 K, bond dissociation enthalpies in kJ/mol, from a machine-learned potential, ±3 kJ/mol)

CN(C)CC(=O)Nc1cccc(CN)c1 + Br -> NCBr + CN(C)CC(=O)Nc1ccccc1; broken C-C in CN(C)CC(=O)Nc1cccc(CN)c1 399, Br-H in Br 365; formed C-Br in NCBr 285, C-H in CN(C)CC(=O)Nc1ccccc1 471; ΔH 764 - 756 = 8 kJ/mol